Distorted molecules: calculated positions (Å) and forces (eV/Å, ±0.009); atoms in the order of the SMILES, hydrogens last

## FC/N=C/C1CCC1

Energy above the relaxed shape: 0.354 eV

atom  x (Å)   y (Å)   z (Å)   Fx (eV/Å)  Fy (eV/Å)  Fz (eV/Å)
F1    0.186   0.939   -3.404  -0.218     -0.104     0.149
C2    -0.948  1.463   -2.766  0.789      -0.232     0.361
N3    -1.052  1.127   -1.369  -1.420     1.590      -1.525
C4    -0.177  0.435   -0.830  1.734      -2.324     0.929
C5    -0.275  0.013   0.626   2.303      -0.909     -2.584
C6    -0.127  -1.499  0.911   -1.293     0.033      1.997
C7    0.677   -1.096  2.210   -0.167     -0.395     -1.819
C8    0.989   0.212   1.466   -1.536     0.668      1.877
H9    -0.852  2.532   -2.889  -0.193     0.285      0.197
H10   -1.803  1.091   -3.305  -0.347     -0.169     -0.051
H11   0.664   -0.034  -1.417  -0.561     0.616      0.563
H12   -1.143  0.394   1.019   -1.838     0.975      1.182
H13   -1.049  -2.094  1.077   0.496      0.392      -0.279
H14   0.514   -2.008  0.248   0.702      -0.447     -1.021
H15   1.495   -1.726  2.456   0.779      -0.513     0.250
H16   0.031   -1.035  3.050   -0.584     0.481      0.712
H17   1.030   1.115   2.065   0.120      0.226      0.028
H18   1.867   0.124   0.904   1.234      -0.173     -0.968

## N#Cc1ccc(BCC(F)(F)F)cc1

Energy above the relaxed shape: 5.286 eV

atom  x (Å)   y (Å)   z (Å)   Fx (eV/Å)  Fy (eV/Å)  Fz (eV/Å)
N1    1.274   -2.760  -4.641  -0.535     3.508      4.042
C2    1.110   -2.006  -3.700  -0.485     -3.104     -2.992
C3    0.751   -1.259  -2.480  7.800      0.262      -2.557
C4    -0.249  -1.547  -1.677  -2.031     -11.718    -15.749
C5    -0.645  -0.934  -0.791  -4.943     13.351     18.625
C6    0.361   -0.002  -0.117  -0.976     -0.797     -1.785
B7    0.212   0.857   1.089   -3.266     -0.077     3.031
C8    -1.204  0.930   1.970   1.104      -2.907     0.568
C9    -1.138  1.809   3.196   -5.132     -1.157     -2.595
F10   -0.242  1.443   3.950   3.365      -2.328     4.220
F11   -2.465  1.685   3.922   2.971      0.724      -1.383
F12   -0.879  3.040   2.941   -0.887     2.703      -0.636
C13   1.568   0.150   -0.786  1.014      1.529      2.631
C14   1.813   -0.463  -1.940  1.841      -2.357     -4.719
H15   -1.121  -2.087  -2.203  1.596      -0.146     0.506
H16   -1.703  -0.850  -0.380  1.617      -0.747     -0.471
H17   0.940   1.454   1.743   1.779      0.552      -0.393
H18   -1.980  1.145   1.293   -1.418     0.503      -0.442
H19   -1.438  -0.155  2.425   0.496      2.162      -1.158
H20   2.411   0.752   -0.390  -0.933     -0.295     0.177
H21   2.905   -0.472  -2.457  -2.976     0.339      1.081

## COCC/C(O)=C\C(C)=O

Energy above the relaxed shape: 0.538 eV

atom  x (Å)   y (Å)   z (Å)   Fx (eV/Å)  Fy (eV/Å)  Fz (eV/Å)
C1    -1.728  3.387   -0.004  0.029      2.149      2.712
O2    -1.427  2.120   0.549   -0.028     0.274      0.104
C3    -1.430  1.093   -0.437  0.002      -0.003     -0.087
C4    -0.981  -0.202  0.211   -0.014     0.019      0.019
C5    0.453   -0.171  0.646   0.003      0.009      0.008
O6    0.835   0.914   1.350   -0.011     -0.010     -0.002
C7    1.374   -1.128  0.415   0.009      -0.001     -0.010
C8    1.167   -2.375  -0.327  0.033      0.008      0.024
C9    2.396   -3.247  -0.442  0.004      -0.020     0.002
O10   0.112   -2.729  -0.832  -0.027     -0.009     -0.016
H11   -2.711  3.372   -0.479  -0.031     0.112      0.159
H12   -1.733  4.247   0.973   0.010      -2.657     -3.062
H13   -0.979  3.677   -0.744  0.028      0.119      0.155
H14   -2.439  0.983   -0.843  -0.005     -0.004     -0.003
H15   -0.758  1.372   -1.257  -0.006     -0.009     0.005
H16   -1.606  -0.378  1.091   0.006      -0.003     -0.009
H17   -1.123  -1.035  -0.471  0.000      0.004      -0.001
H18   0.105   1.554   1.338   0.008      0.009      0.008
H19   2.365   -0.953  0.813   -0.002     -0.002     0.000
H20   2.157   -4.143  -1.005  0.001      0.005      -0.001
H21   3.199   -2.699  -0.936  -0.005     0.001      0.003
H22   2.754   -3.518  0.553   -0.006     0.008      -0.010

## C=CC[C@@H](CN)CCCl

Energy above the relaxed shape: 6.090 eV

atom  x (Å)   y (Å)   z (Å)   Fx (eV/Å)  Fy (eV/Å)  Fz (eV/Å)
C1    -0.086  -0.670  -3.097  -0.243     -0.478     -3.613
C2    0.844   -0.622  -2.133  -4.011     6.774      0.221
C3    0.869   0.596   -1.084  -6.597     -9.989     0.346
C4    0.390   -0.280  0.360   6.123      7.823      -0.130
C5    0.641   0.980   1.412   1.232      1.113      -1.049
N6    -0.243  2.151   1.347   -1.118     -4.318     -1.003
C7    -0.973  -0.707  0.538   6.757      -7.267     -2.579
C8    -0.993  -1.179  1.938   -6.389     -3.713     -1.936
Cl9   0.057   -2.375  2.515   1.455      -0.785     0.388
H10   -0.923  0.207   -3.418  2.583      -2.609     1.181
H11   0.176   -1.549  -3.950  -1.473     2.339      2.352
H12   1.471   -1.350  -1.998  3.613      -3.992     0.565
H13   0.063   1.149   -1.338  -2.452     2.109      -0.786
H14   1.668   1.094   -1.069  6.574      3.496      0.692
H15   1.423   -0.836  0.504   -2.943     -0.114     0.096
H16   0.573   0.765   2.463   0.833      -0.879     0.378
H17   1.635   1.364   1.047   -0.299     -0.779     1.254
H18   -0.323  2.757   2.073   0.197      1.508      2.487
H19   -0.150  2.589   0.516   0.157      1.915      -2.873
H20   -1.678  -0.089  0.341   -4.285     4.377      -1.196
H21   -0.873  -1.509  -0.373  -1.760     0.682      2.412
H22   -2.055  -1.730  1.838   1.853      0.778      1.054
H23   -1.217  -0.441  2.606   0.193      2.010      1.734

## CC(=O)O[C@@H](O)[C@H](O)CN(C)C

Energy above the relaxed shape: 5.191 eV

atom  x (Å)   y (Å)   z (Å)   Fx (eV/Å)  Fy (eV/Å)  Fz (eV/Å)
C1    3.208   1.705   -2.191  -2.544     -1.276     0.997
C2    1.644   1.866   -2.058  4.408      0.292      -1.223
O3    0.960   2.531   -2.715  -2.153     3.569      -4.031
O4    1.119   1.223   -1.117  -0.284     -4.331     4.878
C5    -0.197  1.405   -0.823  -6.541     3.084      -0.699
O6    -1.167  1.021   -1.941  1.042      -1.880     4.405
C7    -0.813  0.631   0.360   -2.454     1.238      -0.435
O8    -0.359  1.400   1.466   2.372      -4.198     3.345
C9    -0.555  -0.915  0.232   6.501      7.031      8.392
N10   -0.691  -1.310  1.700   -2.218     -4.420     -3.475
C11   -2.148  -1.644  1.777   -0.927     4.256      6.489
C12   -0.118  -2.697  1.748   3.062      -0.379     0.525
H13   3.498   2.211   -3.164  0.049      -0.901     1.585
H14   3.290   0.542   -2.079  0.632      2.216      -0.639
H15   3.512   2.157   -1.207  0.524      -0.273     -1.313
H16   -0.482  2.613   -0.615  1.339      -3.201     -0.596
H17   -0.816  1.538   -2.583  1.174      2.431      -3.632
H18   -1.975  0.791   0.571   2.035      -0.238     -2.090
H19   -0.092  0.635   2.189   -1.007     2.701      -2.311
H20   -1.042  -1.348  -0.463  -3.337     -3.269     -4.677
H21   0.551   -0.797  0.207   -0.375     -1.252     -1.188
H22   -2.733  -2.219  1.078   0.574      -0.403     -0.473
H23   -2.223  -2.014  2.947   -0.398     0.231      -3.067
H24   -2.625  -0.550  1.948   0.374      -2.519     -0.825
H25   -0.410  -3.467  0.973   -0.451     1.137      0.588
H26   1.016   -2.566  1.533   -1.621     -0.372     0.710
H27   -0.267  -3.166  2.773   0.226      0.724      -1.238

## C#C[C@@H](C=O)/C=C/C#CC

Energy above the relaxed shape: 0.527 eV

atom  x (Å)   y (Å)   z (Å)   Fx (eV/Å)  Fy (eV/Å)  Fz (eV/Å)
C1    -1.206  -0.051  3.426   -0.014     -0.008     -0.046
C2    -1.548  -0.222  2.283   0.011      0.007      0.025
C3    -1.988  -0.365  0.900   -0.011     -0.030     -0.003
C4    -2.903  0.805   0.533   0.033      0.002      0.028
O5    -3.917  0.674   -0.098  -0.032     -0.001     -0.023
C6    -0.860  -0.370  -0.103  0.034      0.013      0.007
C7    0.421   -0.123  0.198   -0.005     0.007      -0.015
C8    1.461   -0.109  -0.774  -0.063     -0.004     0.056
C9    2.367   -0.091  -1.574  0.129      -0.093     -0.276
C10   3.450   -0.068  -2.551  -0.789     -2.125     -2.455
H11   -0.906  0.078   4.436   0.005      0.002      0.019
H12   -2.581  -1.274  0.783   0.004      0.018      0.000
H13   -2.541  1.793   0.865   0.001      0.002      -0.004
H14   -1.153  -0.561  -1.128  -0.002     -0.003     0.002
H15   0.698   0.067   1.228   -0.002     -0.001     0.003
H16   3.196   -0.880  -3.541  0.789      2.463      2.988
H17   3.579   0.934   -2.957  -0.057     -0.102     -0.169
H18   4.389   -0.371  -2.091  -0.031     -0.146     -0.139

## CCC#CCc1ccco1

Energy above the relaxed shape: 4.869 eV

atom  x (Å)   y (Å)   z (Å)   Fx (eV/Å)  Fy (eV/Å)  Fz (eV/Å)
C1    -0.793  1.734   2.817   3.486      -1.161     1.792
C2    0.219   2.489   2.020   1.535      -0.692     -5.267
C3    0.671   1.547   0.833   0.790      -1.057     -0.874
C4    1.126   0.765   -0.025  -0.326     2.036      0.707
C5    1.571   -0.113  -1.190  5.107      1.155      4.990
C6    0.548   -0.947  -1.380  -10.289    -9.724     -4.443
C7    -0.798  -1.413  -1.055  0.414      5.765      3.728
C8    -1.427  -2.464  -1.854  9.310      5.441      -0.254
C9    -0.416  -2.725  -2.715  0.952      0.248      1.145
O10   0.712   -2.007  -2.542  0.793      1.844      1.033
H11   -0.224  0.895   3.335   -0.881     0.414      -1.093
H12   -0.979  2.302   3.650   -1.311     1.622      1.946
H13   -1.661  1.396   2.353   -1.132     -0.393     -1.043
H14   -0.119  3.378   1.403   -0.166     -0.743     1.253
H15   1.233   2.766   2.369   -1.018     -0.149     1.037
H16   1.942   0.335   -2.092  0.278      0.598      -0.079
H17   2.439   -0.883  -0.682  -1.502     2.319      -1.504
H18   -1.349  -0.588  -0.134  1.393      -3.064     -2.898
H19   -2.252  -2.871  -1.718  -7.219     -3.522     1.105
H20   -0.201  -3.585  -3.267  -0.215     -0.937     -1.283

## Cc1ccc(C[C@@H](C#N)C2CCC2)cc1

Energy above the relaxed shape: 0.662 eV

atom  x (Å)   y (Å)   z (Å)   Fx (eV/Å)  Fy (eV/Å)  Fz (eV/Å)
C1    4.153   -0.009  -2.356  0.344      1.628      -0.485
C2    2.818   -0.380  -1.832  0.375      -0.200     2.741
C3    1.707   -0.405  -2.604  -1.073     -0.344     -0.509
C4    0.466   -0.801  -2.062  -0.421     0.624      -1.857
C5    0.297   -1.088  -0.741  1.334      -0.150     0.164
C6    -1.027  -1.431  -0.245  -0.951     -3.008     2.828
C7    -1.920  -0.253  -0.011  -1.996     0.675      -1.567
C8    -3.318  -0.693  0.318   1.355      0.172      0.378
N9    -4.340  -1.058  0.710   -0.394     -0.071     -0.086
C10   -1.397  0.766   0.960   -1.117     -1.366     1.611
C11   -1.345  0.316   2.487   2.353      1.258      -1.126
C12   -1.718  1.749   2.836   0.109      0.473      -0.828
C13   -2.284  1.932   1.406   0.545      1.052      -0.388
C14   1.437   -1.056  0.088   -0.737     -0.098     0.999
C15   2.650   -0.698  -0.429  1.836      0.368      -0.735
H16   4.044   0.702   -3.215  0.166      -0.651     0.662
H17   4.799   0.482   -1.610  -0.437     -0.117     -0.137
H18   4.704   -0.857  -2.692  0.330      -0.748     -0.390
H19   1.805   -0.141  -3.647  -0.227     -0.051     -0.114
H20   -0.413  -0.834  -2.739  0.640      0.012      0.508
H21   -1.528  -2.216  -0.853  0.248      0.757      -0.027
H22   -0.942  -1.990  0.784   0.066      1.021      -1.611
H23   -2.050  0.251   -0.988  0.143      -0.006     0.195
H24   -0.448  1.078   0.606   0.939      0.454      -0.124
H25   -0.382  -0.067  2.861   -0.368     0.165      -0.116
H26   -2.101  -0.341  2.740   -1.624     -1.466     0.276
H27   -0.848  2.357   2.982   0.529      0.323      0.045
H28   -2.385  1.935   3.633   -0.745     0.026      0.900
H29   -3.340  1.712   1.385   -0.290     -0.296     -0.106
H30   -2.125  2.889   0.859   -0.072     -0.525     0.560
H31   1.328   -1.289  1.172   0.128      0.192      -0.979
H32   3.556   -0.646  0.231   -0.988     -0.099     -0.677